# Calculated reaction energies (gas phase, 298.15 K, ±0.03 eV)

| reaction | type | ΔH (eV) | Gibbs energy of reaction (eV) |
| --- | --- | --- | --- |
| C=CN1CCC(OC)C1 + ClCl -> C=CN1CC(OC)CC1Cl + Cl | chlorination of a saturated carbon | -1.535 | -1.515 |
| C=CN1CCC(S)C1 + Cl -> SC1CCN(CCCl)C1 | addition of hydrogen chloride to the C=C bond | -0.371 | 0.073 |
| CC(=O)C1CCN(C)C1 + C -> CC + CN1CCC(C=O)C1 | exchange of groups with methane | 0.421 | 0.388 |